## Vibrations of COc1ccc(/N=N/c2ncccc2/C=N/O)c2ccncc12, C16H13N5O2 (calculated, isolated molecules, harmonic)

Harmonic vibrations (cm^-1): 10, 34, 47, 65, 81, 93, 115, 134, 144, 162, 175, 202, 217, 240, 252, 274, 332, 339, 380, 401, 410, 418, 424, 469, 477, 493, 518, 533, 555, 600, 624, 632, 637, 675, 688, 741, 783, 801, 813, 818, 824, 837, 858, 889, 940, 961, 967, 968, 980, 997, 1003, 1007, 1008, 1057, 1067, 1081, 1117, 1143, 1182, 1183, 1189, 1204, 1225, 1233, 1258, 1278, 1283, 1293, 1311, 1316, 1335, 1408, 1420, 1426, 1453, 1459, 1474, 1499, 1501, 1508, 1515, 1522, 1531, 1607, 1616, 1628, 1636, 1668, 1673, 3030, 3103, 3166, 3167, 3176, 3186, 3193, 3204, 3205, 3218, 3224, 3225, 3840
Zero-point energy: 713 kJ/mol
Entropy at 298.15 K (vibrations below 60 cm^-1 counted as 60): 599.9 J/(mol K)
Rotational constants (GHz): 0.440, 0.127, 0.105